## Calculated heats of reaction (isolated molecules, 298.15 K, from a machine-learned potential, ±2 kJ/mol)

| reaction | heat of reaction (kJ/mol) | Gibbs energy of reaction (kJ/mol) | log10 K |
| --- | --- | --- | --- |
| Cc1ccc(C2CC2)nc1 + O[N+](=O)[O-] ⇌ Cc1cnc(C2CC2)c([N+](=O)[O-])c1 + O | -110 | -104 | 18.2 |
| Cc1ccc(C2CC2)nc1 + O[N+](=O)[O-] ⇌ Cc1ccc(C2CC2)nc1[N+](=O)[O-] + O | -120 | -112 | 19.7 |
| Cc1ccc(C2CC2)nc1 + ClCl ⇌ ClCc1ccc(C2CC2)nc1 + Cl | -113 | -109 | 19.1 |
| Cc1ccc(C2CC2)nc1 + [H][H] ⇌ CCCc1ccc(C)cn1 | -143 | -112 | 19.6 |
| C=COC(=O)CCCl + O ⇌ CC(O)OC(=O)CCCl | -87 | -35 | 6.1 |
| C=COC(=O)CCCl + Br ⇌ CC(Br)OC(=O)CCCl | -78 | -29 | 5.1 |
| C=COC(=O)CCCl + C ⇌ C=COC(=O)CC + CCl | 13 | 8 | -1.5 |
| C=COC(=O)CCCl + O ⇌ O=C(CCCl)OCCO | -38 | 14 | -2.4 |